Relaxed molecules: computed positions (bohr); atoms in the order of the SMILES, hydrogens last

O=[N+]([O-])c1ccc(/C=C\S)cc1

atom x y z
O1 -5.849 -1.590 -5.036
N2 -3.697 -2.426 -5.016
O3 -2.833 -3.874 -6.596
C4 -2.030 -1.637 -2.950
C5 0.423 -2.556 -2.879
C6 1.975 -1.807 -0.910
C7 1.120 -0.142 0.966
C8 2.886 0.575 2.966
C9 2.886 2.646 4.432
S10 0.712 5.140 4.349
C11 -1.382 0.716 0.843
C12 -2.964 -0.024 -1.113
H13 1.073 -3.823 -4.337
H14 3.894 -2.505 -0.821
H15 4.449 -0.715 3.254
H16 4.383 2.867 5.802
H17 1.985 6.617 5.950
H18 -2.137 1.916 2.309
H19 -4.895 0.615 -1.219

N#CN[C@H](C(=O)O)c1cccs1

atom x y z
N1 2.233 5.793 -2.565
C2 2.570 3.628 -2.501
N3 3.060 1.147 -2.348
C4 2.320 -0.142 -0.020
C5 2.595 -2.947 -0.540
O6 2.492 -3.864 -2.616
O7 2.887 -4.265 1.591
C8 -0.352 0.365 0.815
C9 -2.530 -0.119 -0.498
C10 -4.722 0.638 0.843
C11 -4.161 1.674 3.142
S12 -0.980 1.745 3.676
H13 2.652 0.131 -3.915
H14 3.626 0.379 1.483
H15 2.934 -6.030 1.130
H16 -2.552 -0.976 -2.351
H17 -6.623 0.434 0.137
H18 -5.447 2.407 4.538

CC[C@H](Br)CCCCO

atom x y z
C1 4.530 6.203 -0.153
C2 3.383 3.930 1.176
C3 1.305 2.621 -0.304
Br4 -1.565 4.953 -0.721
C5 0.395 0.201 0.931
C6 -1.455 -1.329 -0.648
C7 -2.164 -3.817 0.611
C8 -3.925 -5.365 -1.017
O9 -4.452 -7.660 0.274
H10 5.278 5.670 -1.999
H11 3.130 7.679 -0.437
H12 6.077 6.986 0.954
H13 2.649 4.465 3.028
H14 4.850 2.509 1.503
H15 1.913 2.261 -2.237
H16 2.078 -0.946 1.292
H17 -0.428 0.646 2.771
H18 -0.608 -1.706 -2.499
H19 -3.155 -0.213 -0.993
H20 -3.080 -3.457 2.424
H21 -0.473 -4.934 1.000
H22 -3.034 -5.746 -2.844
H23 -5.667 -4.309 -1.368
H24 -5.584 -8.643 -0.740